# Computed geometry (gas phase, Å, at the energy minimum)

29
C10H15F3O
H 0.455 0.987 -2.554
H 2.021 -0.548 -3.122
F -2.333 2.821 -0.238
H -2.076 -0.435 -1.078
H 0.452 0.154 2.445
O 1.917 -0.428 -2.178
C 1.260 -0.237 1.835
C 0.618 0.102 -1.939
H -0.751 1.385 0.973
H -2.874 0.350 0.271
C -1.296 2.217 -0.836
C -1.521 -1.236 0.843
C -1.926 -0.076 -0.059
H -0.218 -2.230 -0.545
H -1.505 -0.897 1.881
C 0.538 0.480 -0.465
H -2.272 -2.025 0.786
H 0.144 -2.586 1.132
C -0.846 1.008 -0.048
H 1.846 -1.130 0.027
H 3.323 -0.661 1.792
C 2.485 -0.278 2.359
H -0.146 -0.635 -2.201
C -0.153 -1.787 0.452
H 1.271 1.273 -0.305
F -0.327 3.134 -0.956
H 2.680 0.069 3.364
C 0.935 -0.704 0.446
F -1.701 1.912 -2.081

Structure: C=C[C@H]1CCC[C@H](C(F)(F)F)[C@@H]1CO

29
C10H15F3O
H -0.031 2.651 0.601
H 0.469 0.563 1.814
C -0.250 1.680 0.156
H 3.724 2.247 0.051
H -1.908 1.354 1.480
C 0.402 -0.780 0.173
H -1.963 -0.113 -1.194
H 2.489 -0.066 -1.319
H 1.036 -1.494 0.705
H 2.826 0.288 1.120
H 0.393 -1.887 -1.680
C 0.691 0.631 0.741
H 0.259 -0.152 -1.909
C -1.709 1.313 0.405
C -1.067 -1.102 0.499
C 2.658 2.070 0.053
H -1.166 -1.059 1.588
H -2.366 2.044 -0.065
C -2.036 -0.085 -0.106
F -0.564 -3.417 0.514
F -1.721 -2.694 -1.154
H -0.075 1.783 -0.919
F -2.620 -2.840 0.792
H -3.060 -0.353 0.153
C -1.485 -2.515 0.154
H 2.036 2.804 -0.440
O 2.145 -0.933 -1.548
C 2.147 0.990 0.647
C 0.748 -0.928 -1.313

Structure: C=C[C@H]1CCC[C@@H](C(F)(F)F)[C@H]1CO

27
C10H10N4OS2
H 0.614 2.030 1.819
H -1.226 -1.986 1.703
H 0.160 -0.424 -1.276
H 1.029 -1.930 3.065
H 0.795 0.659 -5.173
C -0.157 -0.431 0.780
C 1.486 1.150 3.575
N 0.510 0.776 -3.095
C 1.046 -0.855 3.010
C 0.183 1.504 -0.740
S 0.712 2.982 -4.374
O 0.057 2.414 0.072
H -2.881 -3.646 0.780
H 1.830 2.025 4.099
H 0.412 3.985 -2.146
C -1.013 -1.470 0.778
C 0.397 1.795 -2.182
C 0.561 -0.061 1.996
C -2.263 -3.692 -0.114
N 0.859 1.223 2.379
H -2.837 -4.143 -0.920
H -1.373 -4.286 0.070
N 0.147 0.182 -0.463
S -1.827 -2.031 -0.659
C 0.480 3.059 -2.689
N 1.619 -0.092 3.993
C 0.680 1.264 -4.288

Structure: CS/C=C(\NC(=O)c1cscn1)c1cnc[nH]1